Electron affinities of radicals (calculated, isolated molecules, 298.15 K, ±2 kJ/mol):

radical: anion, electron affinity (kJ/mol)
- C=CCCC(C)[S]: C=CCCC(C)[S-], 212.9
- [CH2]C(=O)C(C)CCC#N: [CH2-]C(=O)C(C)CCC#N, 218.4
- C[C](CCC#N)C(C)=O: CC(=O)[C-](C)CCC#N, 187.0
- CC(=O)C(C)C[CH]C#N: CC(=O)C(C)C[CH-]C#N, 158.8
- [CH2]C(=O)C(C)CCC(C)(C)C: [CH2-]C(=O)C(C)CCC(C)(C)C, 190.8
- C[C](CCC(C)(C)C)C(C)=O: CC(=O)[C-](C)CCC(C)(C)C, 142.8
- [CH2]C(=O)C(C)CCC(C)C: [CH2-]C(=O)C(C)CCC(C)C, 189.0
- C[C](CCC(C)C)C(C)=O: CC(=O)[C-](C)CCC(C)C, 146.5
- [CH2]C(=O)C(C)CCC(F)(F)F: [CH2-]C(=O)C(C)CCC(F)(F)F, 216.8
- C[C](CCC(F)(F)F)C(C)=O: CC(=O)[C-](C)CCC(F)(F)F, 175.0
- [CH2]C(=O)C(C)CCC(N)=O: [CH2-]C(=O)C(C)CCC(N)=O, 244.9
- C[C](CCC(N)=O)C(C)=O: CC(=O)[C-](C)CCC(N)=O, 213.8
- CC(=O)C(C)C[CH]C(N)=O: CC(=O)C(C)C[CH-]C(N)=O, 168.8
- CC(=O)C(C)CCC([NH])=O: CC(=O)C(C)CCC([NH-])=O, 304.3
- [CH2]C(=O)C(C)CCCO: [CH2-]C(=O)C(C)CCCO, 230.1
- C[C](CCCO)C(C)=O: CC(=O)[C-](C)CCCO, 191.0
- CC(=O)C(C)CCC[O]: CC(=O)C(C)CCC[O-], 218.4
- [CH2]C(=O)C(C)CCF: [CH2-]C(=O)C(C)CCF, 202.6
- C[C](CCF)C(C)=O: CC(=O)[C-](C)CCF, 163.0
- [CH2]C(=O)CCC(C)C: [CH2-]C(=O)CCC(C)C, 178.5
- CC(=O)[CH]CC(C)C: CC(=O)[CH-]CC(C)C, 167.1